# Geometry and vibrations, calculated (gas phase, Å, at the energy minimum)

## NC[C@H]1NC[C@H]2CCC[C@H]2N1C(=O)N[C@@H]1CC[C@@H](F)C1, C14H25FN4O

Harmonic vibrations (cm^-1): 25, 33, 50, 72, 74, 86, 107, 121, 155, 164, 183, 227, 238, 260, 284, 314, 338, 358, 366, 389, 422, 429, 467, 477, 488, 556, 569, 601, 642, 662, 683, 748, 766, 779, 790, 811, 831, 847, 857, 873, 887, 900, 911, 914, 921, 941, 960, 970, 979, 1006, 1017, 1029, 1031, 1036, 1056, 1074, 1078, 1093, 1117, 1120, 1142, 1158, 1173, 1188, 1201, 1207, 1218, 1223, 1246, 1247, 1251, 1264, 1274, 1290, 1312, 1319, 1322, 1323, 1334, 1343, 1346, 1354, 1359, 1364, 1370, 1378, 1388, 1399, 1401, 1404, 1432, 1448, 1469, 1486, 1493, 1496, 1500, 1504, 1509, 1514, 1521, 1570, 1648, 1717, 3023, 3035, 3040, 3041, 3046, 3048, 3056, 3068, 3078, 3089, 3091, 3096, 3096, 3100, 3103, 3111, 3116, 3118, 3121, 3125, 3133, 3494, 3501, 3518, 3585
Zero-point energy: 251.8 kcal/mol
Entropy at 298.15 K (vibrations below 60 cm^-1 counted as 60): 585.0 J/(mol K)
Rotational constants (GHz): 0.732, 0.179, 0.167

45
C14H25FN4O
H 1.439 0.132 -1.094
H -0.772 -0.280 3.687
H 0.947 -3.342 -2.744
H -3.078 -0.294 4.174
C 3.223 -1.317 -2.287
H 1.662 1.036 0.758
H -3.958 -0.949 2.108
H 2.246 -2.690 -0.882
H -3.087 1.405 3.754
N -0.104 -0.014 0.844
C 0.429 -1.087 0.152
C 1.013 -2.260 -2.639
H -2.877 -0.278 0.052
C -2.836 0.411 3.380
C 0.626 1.250 1.013
N 0.105 1.834 -1.306
C -3.626 0.090 2.089
H -0.614 2.122 4.006
H -4.511 0.712 1.977
F 2.185 -2.677 -4.674
N 0.618 1.745 2.374
C -2.617 0.271 0.957
C -1.342 0.353 3.003
C 1.551 -1.665 -3.940
H 0.858 3.161 0.117
H 1.242 1.172 2.930
C -0.704 1.736 2.991
H -0.826 2.738 0.401
H 3.311 -0.458 -4.325
O -0.006 -2.226 0.262
H 0.013 -1.897 -2.409
C 2.006 -1.848 -1.524
C -1.329 -0.254 1.594
H -1.415 -1.337 1.673
H 3.848 -2.153 -2.601
H -0.691 1.216 -1.414
H 0.780 -1.257 -4.592
N 1.493 -0.785 -0.668
H -0.028 2.595 -1.958
C 0.138 2.346 0.066
H 3.825 -0.646 -1.678
H -1.344 2.437 2.450
C 2.606 -0.658 -3.521
H 2.115 0.281 -3.253
H -2.515 1.328 0.696

## C#C[C@]12CC[C@H]1[C@H](CCCc1ncsn1)CCS2, C14H18N2S2

Harmonic vibrations (cm^-1): 25, 27, 37, 59, 76, 108, 129, 153, 187, 204, 237, 284, 304, 336, 338, 347, 376, 420, 445, 476, 507, 514, 528, 541, 606, 619, 633, 645, 658, 691, 704, 723, 770, 803, 821, 828, 852, 875, 878, 879, 916, 927, 945, 951, 995, 1002, 1008, 1017, 1048, 1070, 1105, 1107, 1126, 1146, 1156, 1162, 1193, 1219, 1229, 1231, 1254, 1260, 1266, 1280, 1301, 1318, 1335, 1338, 1350, 1362, 1385, 1393, 1408, 1415, 1430, 1470, 1479, 1483, 1487, 1499, 1501, 1507, 1530, 2160, 3021, 3024, 3034, 3037, 3045, 3051, 3062, 3069, 3070, 3077, 3083, 3089, 3106, 3119, 3130, 3144, 3232, 3463
Zero-point energy: 186.2 kcal/mol
Entropy at 298.15 K (vibrations below 60 cm^-1 counted as 60): 553.7 J/(mol K)
Rotational constants (GHz): 0.658, 0.189, 0.179

36
C14H18N2S2
C -0.145 -0.283 -0.556
H 0.349 -2.318 -1.065
H 0.800 -2.503 1.076
C -1.300 -2.308 1.467
H 0.074 -1.286 -2.456
C 1.494 1.643 -1.464
C -3.113 -0.192 3.713
S -4.017 0.278 2.348
H 3.651 3.071 1.209
C 2.023 -1.091 -1.605
C 0.078 1.145 -1.028
H 2.479 -1.875 -2.209
H 1.354 -0.096 0.994
H -1.602 -2.483 0.436
H 0.575 3.567 -1.909
C 2.351 2.195 -0.431
S 2.382 0.436 -2.500
C 3.037 2.661 0.446
C -0.475 1.695 -2.359
C 0.308 -0.400 0.906
C -2.268 -1.351 2.081
H -0.237 1.826 -0.233
H -0.258 0.333 1.489
H 1.228 2.806 -3.383
C 0.757 2.623 -2.420
H -3.279 0.198 4.705
H -0.448 0.951 -3.152
H 0.425 -1.714 2.593
H 2.530 -1.083 -0.639
C 0.134 -1.776 1.544
N -3.169 -0.724 1.353
C 0.526 -1.316 -1.463
H -1.363 -3.256 2.002
N -2.199 -1.079 3.424
H -1.226 -0.457 -0.591
H -1.456 2.162 -2.324